## Enthalpies of homolysis (computed, isolated molecules, 298.15 K, ±2 kJ/mol)

### C#CCNC(=O)NCS

bond	radicals formed	enthalpy of homolysis (kJ/mol)
C-S	C#CCNC(=O)N[CH2] + [SH]	292
C-N	C#C[CH2] + [NH]C(=O)NCS	326
C-H	C#C[CH]NC(=O)NCS + [H]	344
C-N	C#CCNC([NH])=O + [CH2]S	360
S-H	C#CCNC(=O)NC[S] + [H]	371
C-H	C#CCNC(=O)N[CH]S + [H]	388
C-N	C#CCN[C]=O + [NH]CS	397
C-N	C#CC[NH] + O=[C]NCS	400
N-H	C#CCNC(=O)[N]CS + [H]	426
N-H	C#CC[N]C(=O)NCS + [H]	431
C-C	[C]#C + [CH2]NC(=O)NCS	487
C-H	[C]#CCNC(=O)NCS + [H]	557

### C#CCNC(=O)NCS(C)(=O)=O

bond	radicals formed	enthalpy of homolysis (kJ/mol)
C-S	C#CCNC(=O)N[CH2] + C[S](=O)=O	281
C-S	C#CCNC(=O)NC[S](=O)=O + [CH3]	301
C-N	C#C[CH2] + CS(=O)(=O)CNC([NH])=O	330
C-H	C#C[CH]NC(=O)NCS(C)(=O)=O + [H]	346
C-H	C#CCNC(=O)N[CH]S(C)(=O)=O + [H]	391
C-N	C#CCNC([NH])=O + [CH2]S(C)(=O)=O	399
C-N	C#CCN[C]=O + CS(=O)(=O)C[NH]	404
C-N	C#CC[NH] + CS(=O)(=O)CN[C]=O	404
C-H	C#CCNC(=O)NCS([CH2])(=O)=O + [H]	436
N-H	C#CC[N]C(=O)NCS(C)(=O)=O + [H]	437
N-H	C#CCNC(=O)[N]CS(C)(=O)=O + [H]	443
C-C	[C]#C + [CH2]NC(=O)NCS(C)(=O)=O	489
C-H	[C]#CCNC(=O)NCS(C)(=O)=O + [H]	558

### C#CCNC(=O)NC[N+](=O)[O-]

bond	radicals formed	enthalpy of homolysis (kJ/mol)
C-N	C#CCNC(=O)N[CH2] + O=[N+][O-]	237
C-N	C#C[CH2] + [NH]C(=O)NC[N+](=O)[O-]	333
C-H	C#C[CH]NC(=O)NC[N+](=O)[O-] + [H]	346
C-H	C#CCNC(=O)N[CH][N+](=O)[O-] + [H]	376
C-N	C#CCNC([NH])=O + [CH2][N+](=O)[O-]	389
C-N	C#CCN[C]=O + [NH]C[N+](=O)[O-]	396
C-N	C#CC[NH] + O=[C]NC[N+](=O)[O-]	408
N-H	C#CC[N]C(=O)NC[N+](=O)[O-] + [H]	437
N-H	C#CCNC(=O)[N]C[N+](=O)[O-] + [H]	449
C-C	[C]#C + [CH2]NC(=O)NC[N+](=O)[O-]	489
C-H	[C]#CCNC(=O)NC[N+](=O)[O-] + [H]	558